## Reaction energies, computed (gas phase, 298.15 K, ±3 kJ/mol)

| reaction | reaction enthalpy (kJ/mol) |
| --- | --- |
| CCCC=CC(=O)CC(C)C + hydrogen cyanide, C#N = CCCC=CC(O)(C#N)CC(C)C | -31 |
| CCCC=CC(=O)CC(C)C + hydrogen bromide, Br = CCCCC(Br)C(=O)CC(C)C | -56 |
| CCCC=CC(=O)CC(C)C + chlorine, ClCl = CCCC=CC(=O)CC(C)CCl + hydrogen chloride, Cl | -124 |
| CCCC=CC(=O)CC(C)C + chlorine, ClCl = CCC(Cl)C=CC(=O)CC(C)C + hydrogen chloride, Cl | -126 |
| CCCC=CC(=O)CC(C)C + methane, C = propane, CCC + CCCC=CC(=O)CC | 18 |
| CCCC=CC(=O)CC(C)C + methane, C = CCC(C)C + CCCC=CC=O | 36 |
| CCCC=CC(=O)CC(C)C + hydrogen, [H][H] = CCCC=CC(O)CC(C)C | -48 |
| CCCC=CC(=O)CC(C)C + methanol, CO = CCCC=CC(O)(CC(C)C)OC | -16 |
| CP(C)c1cnc(CO)cn1 + nitric acid, O[N+](=O)[O-] = CP(C)c1cnc(CO)c([N+](=O)[O-])n1 + water, O | -107 |
| CP(C)c1cnc(CO)cn1 + nitric acid, O[N+](=O)[O-] = CP(C)c1ncc(CO)nc1[N+](=O)[O-] + water, O | -103 |
| CP(C)c1cnc(CO)cn1 = CP(C)c1cnc(C=O)cn1 + hydrogen, [H][H] | 76 |
| CP(C)c1cnc(CO)cn1 + chlorine, ClCl = CP(C)c1cnc(CO)c(Cl)n1 + hydrogen chloride, Cl | -130 |
| CP(C)c1cnc(CO)cn1 + methane, C = methanol, CO + Cc1cnc(P(C)C)cn1 | 23 |
| CP(C)c1cnc(CO)cn1 + chlorine, ClCl = CP(C)c1cnc(C(O)Cl)cn1 + hydrogen chloride, Cl | -137 |
| CP(C)c1cnc(CO)cn1 + chlorine, ClCl = CP(CCl)c1cnc(CO)cn1 + hydrogen chloride, Cl | -111 |
| CP(C)c1cnc(CO)cn1 + chlorine, ClCl = CP(C)c1ncc(CO)nc1Cl + hydrogen chloride, Cl | -123 |
| O=CCC(O)Oc1ccccc1 + chlorine, ClCl = O=CC(Cl)C(O)Oc1ccccc1 + hydrogen chloride, Cl | -109 |
| O=CCC(O)Oc1ccccc1 + water, O = OC(O)CC(O)Oc1ccccc1 | -31 |
| O=CCC(O)Oc1ccccc1 + chlorine, ClCl = O=CCC(O)(Cl)Oc1ccccc1 + hydrogen chloride, Cl | -129 |
| O=CCC(O)Oc1ccccc1 + chlorine, ClCl = O=CCC(O)Oc1cccc(Cl)c1 + hydrogen chloride, Cl | -123 |
| O=CCC(O)Oc1ccccc1 + hydrogen cyanide, C#N = N#CC(O)CC(O)Oc1ccccc1 | -57 |
| O=CCC(O)Oc1ccccc1 + hydrogen, [H][H] = OCCC(O)Oc1ccccc1 | -78 |
| O=CCC(O)Oc1ccccc1 = O=CCC(=O)Oc1ccccc1 + hydrogen, [H][H] | 36 |
| O=CCC(O)Oc1ccccc1 + methylamine, CN = CN=CCC(O)Oc1ccccc1 + water, O | -29 |
| COC(=O)OCC1CC1 + hydrogen, [H][H] = CCCCOC(=O)OC | -151 |
| COC(=O)OCC1CC1 + methane, C = methylcyclopropane, CC1CC1 + dimethyl carbonate, COC(=O)OC | 24 |
| COC(=O)OCC1CC1 + water, O = COC(=O)O + hydroxymethylcyclopropane, OCC1CC1 | 17 |
| COC(=O)OCC1CC1 + chlorine, ClCl = O=C(OCCl)OCC1CC1 + hydrogen chloride, Cl | -118 |
| COC(=O)OCC1CC1 + chlorine, ClCl = COC(=O)OCC1CC1Cl + hydrogen chloride, Cl | -118 |
| COC(=O)OCC1CC1 + water, O = methanol, CO + O=C(O)OCC1CC1 | 19 |
| COC(=O)OCC1CC1 + hydrogen, [H][H] = COC(=O)OCC(C)C | -159 |